**Interaction energies, computed (isolated molecules, molecules kept rigid in the shapes that they have in contact, zero with the same shapes far apart, from a machine-learned potential, ±0.1 kcal/mol)**

**C[C@@H](F)N=O and S, O···S**

{"distance_angstrom": 3.25, "energy_kcal_per_mol": -1.8}
{"distance_angstrom": 3.45, "energy_kcal_per_mol": -2.8}
{"distance_angstrom": 3.65, "energy_kcal_per_mol": -3.0}
{"distance_angstrom": 3.85, "energy_kcal_per_mol": -2.9}
{"distance_angstrom": 4.05, "energy_kcal_per_mol": -2.6}
{"distance_angstrom": 4.35, "energy_kcal_per_mol": -2.1}
{"distance_angstrom": 4.65, "energy_kcal_per_mol": -1.6}
{"distance_angstrom": 5.15, "energy_kcal_per_mol": -1.0}
{"distance_angstrom": 5.65, "energy_kcal_per_mol": -0.7}
{"distance_angstrom": 6.65, "energy_kcal_per_mol": -0.3}
{"distance_angstrom": 7.65, "energy_kcal_per_mol": -0.1}
{"distance_angstrom": 9.65, "energy_kcal_per_mol": 0.0}

**CSC and ClCl, S···Cl**

{"distance_angstrom": 2.35, "energy_kcal_per_mol": -2.3}
{"distance_angstrom": 2.55, "energy_kcal_per_mol": -6.1}
{"distance_angstrom": 2.75, "energy_kcal_per_mol": -6.9}
{"distance_angstrom": 2.95, "energy_kcal_per_mol": -6.5}
{"distance_angstrom": 3.15, "energy_kcal_per_mol": -5.5}
{"distance_angstrom": 3.45, "energy_kcal_per_mol": -4.0}
{"distance_angstrom": 3.75, "energy_kcal_per_mol": -2.8}
{"distance_angstrom": 4.25, "energy_kcal_per_mol": -1.5}
{"distance_angstrom": 4.75, "energy_kcal_per_mol": -0.9}
{"distance_angstrom": 5.75, "energy_kcal_per_mol": -0.3}
{"distance_angstrom": 6.75, "energy_kcal_per_mol": -0.1}
{"distance_angstrom": 8.75, "energy_kcal_per_mol": 0.0}

**C[C@@H](Cl)CCO and CC=O, H···O**

{"distance_angstrom": 1.53, "energy_kcal_per_mol": -2.8}
{"distance_angstrom": 1.73, "energy_kcal_per_mol": -7.0}
{"distance_angstrom": 1.93, "energy_kcal_per_mol": -7.9}
{"distance_angstrom": 2.13, "energy_kcal_per_mol": -7.4}
{"distance_angstrom": 2.33, "energy_kcal_per_mol": -6.5}
{"distance_angstrom": 2.63, "energy_kcal_per_mol": -5.0}
{"distance_angstrom": 2.93, "energy_kcal_per_mol": -3.8}
{"distance_angstrom": 3.43, "energy_kcal_per_mol": -2.4}
{"distance_angstrom": 3.93, "energy_kcal_per_mol": -1.5}
{"distance_angstrom": 4.93, "energy_kcal_per_mol": -0.7}
{"distance_angstrom": 5.93, "energy_kcal_per_mol": -0.4}
{"distance_angstrom": 7.93, "energy_kcal_per_mol": -0.2}